# Computed electron affinities of radicals (isolated molecules, 298.15 K, machine-learned potential, ±2 kJ/mol)

radical	anion	electron affinity (kJ/mol)
CN=C([SiH3])[CH]C#N	CN=C([SiH3])[CH-]C#N	239.8
O=C([CH]S)c1cccc(S)c1	O=C([CH-]S)c1cccc(S)c1	205.1
O=C(C[S])c1cccc(S)c1	O=C(C[S-])c1cccc(S)c1	260.2
O=C(CS)c1cccc([S])c1	O=C(CS)c1cccc([S-])c1	273.1
COP(=O)([CH]C(=O)NCc1ccccc1)OC	COP(=O)([CH-]C(=O)NCc1ccccc1)OC	266.0
COP(=O)(CC(=O)[N]Cc1ccccc1)OC	COP(=O)(CC(=O)[N-]Cc1ccccc1)OC	325.8
N#C[CH]C(=O)CC(N)=O	N#C[CH-]C(=O)CC(N)=O	316.5
N#CCC(=O)[CH]C(N)=O	N#CCC(=O)[CH-]C(N)=O	332.1
N#CCC(=O)CC([NH])=O	N#CCC(=O)CC([NH-])=O	353.9
COC(=O)[C]1C=CCCC1c1ccc(Cl)cc1	COC(=O)[C-]1C=CCCC1c1ccc(Cl)cc1	178.2
[O]B(O)c1ccc([N+](=O)[O-])[nH]1	O=[N+]([O-])c1ccc(B([O-])O)[nH]1	387.0
O=[N+]([O-])C1=CC=C(B(O)O)[N]1	O=[N+]([O-])c1ccc(B(O)O)[n-]1	353.1